# Bonds broken and formed (calculated, gas phase, 298.15 K, bond dissociation enthalpies in kJ/mol, machine-learned potential, ±3 kJ/mol)

NCC(CC(=O)O)Cc1ccc(Cl)cc1 + OO (hydrogen peroxide) → NCC(O)Cc1ccc(Cl)cc1 + O=C(O)CO; broken C-C in NCC(CC(=O)O)Cc1ccc(Cl)cc1 359, O-O in OO (hydrogen peroxide) 210; formed C-O in NCC(O)Cc1ccc(Cl)cc1 411, C-O in O=C(O)CO 379; ΔH 569 - 790 = -221 kJ/mol

CC(C)(C)c1cccc(NC(=O)C[N+](=O)[O-])c1 + [H][H] (hydrogen) → CC(C)(C)c1cccc(NC=O)c1 + C[N+](=O)[O-] (nitromethane); broken C-C in CC(C)(C)c1cccc(NC(=O)C[N+](=O)[O-])c1 356, H-H in [H][H] (hydrogen) 435; formed C-H in CC(C)(C)c1cccc(NC=O)c1 392, C-H in C[N+](=O)[O-] (nitromethane) 423; ΔH 791 - 815 = -24 kJ/mol

O=NCC[N+](=O)[O-] + CCl (chloromethane) → C (methane) + O=NC(Cl)C[N+](=O)[O-]; broken H-C in O=NCC[N+](=O)[O-] 297, C-Cl in CCl (chloromethane) 350; formed H-C in C (methane) 438, C-Cl in O=NC(Cl)C[N+](=O)[O-] 216; ΔH 647 - 654 = -7 kJ/mol